**Conformers (computed, isolated molecules, atoms numbered as in the SMILES, hydrogens last, from a machine-learned potential, ±0.1 kcal/mol)**

**O=C(N[C@@H]1N[C@@H]2[C@@H]3CNCC[C@@H]3C[C@H]2O1)c1ccccc1**

{"conformer": "1", "shape": "O1-C2-N3-C4 -9°; C2-N3-C4-N5 58°; O1-C2-C16-C17 23°; hydrogen bond N5-H···O1 2.15 Å", "energy_above_the_lowest_kcal_per_mol": 0.00}
{"conformer": "2", "shape": "O1-C2-N3-C4 -11°; C2-N3-C4-N5 56°; O1-C2-C16-C17 153°; hydrogen bond N5-H···O1 2.13 Å", "energy_above_the_lowest_kcal_per_mol": 0.21}
{"conformer": "3", "shape": "O1-C2-N3-C4 0°; C2-N3-C4-N5 -154°; O1-C2-C16-C17 -20°", "energy_above_the_lowest_kcal_per_mol": 0.24}
{"conformer": "4", "shape": "O1-C2-N3-C4 -2°; C2-N3-C4-N5 -93°; O1-C2-C16-C17 -24°; C6 on C7 equatorial; C13 on C12 axial", "energy_above_the_lowest_kcal_per_mol": 0.34}
{"conformer": "5", "shape": "O1-C2-N3-C4 164°; C2-N3-C4-N5 -143°; O1-C2-C16-C17 141°; C6 on C7 equatorial; C13 on C12 axial", "energy_above_the_lowest_kcal_per_mol": 0.71}

**O=C(N[C@@H]1N[C@@H]2[C@@H]3CNCC[C@H]3C[C@@H]2O1)c1ccccc1**

{"conformer": "1", "shape": "O1-C2-N3-C4 2°; C2-N3-C4-N5 -161°; O1-C2-C16-C17 -165°", "energy_above_the_lowest_kcal_per_mol": 0.00}
{"conformer": "2", "shape": "O1-C2-N3-C4 6°; C2-N3-C4-N5 -147°; O1-C2-C16-C17 159°", "energy_above_the_lowest_kcal_per_mol": 0.62}
{"conformer": "3", "shape": "O1-C2-N3-C4 -13°; C2-N3-C4-N5 51°; O1-C2-C16-C17 153°; hydrogen bond N5-H···O1 2.03 Å", "energy_above_the_lowest_kcal_per_mol": 0.72}
{"conformer": "4", "shape": "O1-C2-N3-C4 -13°; C2-N3-C4-N5 52°; O1-C2-C16-C17 -24°; hydrogen bond N5-H···O1 2.06 Å", "energy_above_the_lowest_kcal_per_mol": 1.68}
{"conformer": "5", "shape": "O1-C2-N3-C4 10°; C2-N3-C4-N5 -110°; O1-C2-C16-C17 163°", "energy_above_the_lowest_kcal_per_mol": 1.88}

**O=C(N[C@@H]1N[C@@H]2[C@H]3CNCC[C@@H]3C[C@@H]2O1)c1ccccc1**

{"conformer": "1", "shape": "O1-C2-N3-C4 -8°; C2-N3-C4-N5 -73°; O1-C2-C16-C17 -160°; C6 on C7 equatorial; C13 on C12 equatorial", "energy_above_the_lowest_kcal_per_mol": 0.00}
{"conformer": "2", "shape": "O1-C2-N3-C4 -6°; C2-N3-C4-N5 -87°; O1-C2-C16-C17 -22°; C6 on C7 equatorial; C13 on C12 equatorial", "energy_above_the_lowest_kcal_per_mol": 0.79}
{"conformer": "3", "shape": "O1-C2-N3-C4 165°; C2-N3-C4-N5 -140°; O1-C2-C16-C17 140°; C6 on C7 equatorial; C13 on C12 equatorial", "energy_above_the_lowest_kcal_per_mol": 1.84}
{"conformer": "4", "shape": "O1-C2-N3-C4 8°; C2-N3-C4-N5 -124°; O1-C2-C16-C17 -22°; C6 on C7 equatorial; C13 on C12 equatorial", "energy_above_the_lowest_kcal_per_mol": 1.91}
{"conformer": "5", "shape": "O1-C2-N3-C4 8°; C2-N3-C4-N5 -118°; O1-C2-C16-C17 158°; C6 on C7 equatorial; C13 on C12 equatorial", "energy_above_the_lowest_kcal_per_mol": 1.92}